Heats of reaction, computed (isolated molecules, 298.15 K, ±0.7 kcal/mol):

reaction: reaction enthalpy (kcal/mol), Gibbs energy of reaction (kcal/mol)
CCc1ccnc(C)n1 + nitric acid (O[N+](=O)[O-]) ⇌ CCc1nc(C)ncc1[N+](=O)[O-] + water (O): -25.5, -23.8
CCc1ccnc(C)n1 + chlorine (ClCl) ⇌ CCc1cc(Cl)nc(C)n1 + hydrogen chloride (Cl): -31.3, -30.8
CCc1ccnc(C)n1 + nitric acid (O[N+](=O)[O-]) ⇌ CCc1cc([N+](=O)[O-])nc(C)n1 + water (O): -27.7, -26.3
CCc1ccnc(C)n1 + chlorine (ClCl) ⇌ Cc1nccc(C(C)Cl)n1 + hydrogen chloride (Cl): -29.4, -28.5